## Conformers (calculated, isolated molecules, atoms numbered as in the SMILES, hydrogens last, ±0.1 kcal/mol)

### CC(=O)c1nccc(-c2ccc([N+](=O)[O-])cc2)n1

conformer  shape                                                     relative energy (kcal/mol)
1          C1-C2-C4-N5 2°; C7-C8-C9-C10 161°; C11-C12-N13-O14 0°     0.00
2          C1-C2-C4-N5 179°; C7-C8-C9-C10 158°; C11-C12-N13-O14 -2°  0.77

### CC(=O)c1nccc(-c2cccs2)n1

conformer  shape                                  relative energy (kcal/mol)
1          C1-C2-C4-N5 3°; C7-C8-C9-C10 2°        0.00
2          C1-C2-C4-N5 -177°; C7-C8-C9-C10 -1°    0.16
3          C1-C2-C4-N5 0°; C7-C8-C9-C10 179°      0.21
4          C1-C2-C4-N5 -180°; C7-C8-C9-C10 -180°  0.82

### CC(=O)c1nccc(C(=O)O)n1

conformer  shape                                                                                   relative energy (kcal/mol)
1          C1-C2-C4-N5 0°; C7-C8-C9-O10 0°; C8-C9-O11-H18 0°; hydrogen bond O11-H···N12 2.00 Å     0.00
2          C1-C2-C4-N5 -180°; C7-C8-C9-O10 0°; C8-C9-O11-H18 0°; hydrogen bond O11-H···N12 2.02 Å  1.74
3          C1-C2-C4-N5 179°; C7-C8-C9-O10 0°; C8-C9-O11-H18 -180°                                  3.78
4          C1-C2-C4-N5 0°; C7-C8-C9-O10 0°; C8-C9-O11-H18 -180°                                    4.12

18
CC(=O)c1nccc(C(=O)O)n1 conformer 1, 0.00 kcal/mol
C 2.460 1.004 1.752
C 1.746 1.067 0.434
O 2.118 1.744 -0.494
C 0.491 0.226 0.291
N 0.116 -0.495 1.346
C -0.994 -1.228 1.206
C -1.726 -1.247 0.030
C -1.239 -0.457 -1.000
C -1.941 -0.388 -2.333
O -2.941 -1.008 -2.564
O -1.349 0.416 -3.211
N -0.139 0.279 -0.883
H 1.793 1.310 2.555
H 2.756 -0.022 1.969
H 3.330 1.651 1.709
H -1.295 -1.812 2.065
H -2.623 -1.833 -0.098
H -0.564 0.792 -2.773

18
CC(=O)c1nccc(C(=O)O)n1 conformer 2, 1.74 kcal/mol
C -1.007 -2.590 -0.406
C -1.517 -1.311 -1.008
O -2.459 -1.266 -1.760
C -0.792 -0.031 -0.629
N -1.243 1.105 -1.159
C -0.601 2.219 -0.813
C 0.487 2.218 0.053
C 0.870 0.983 0.542
C 2.034 0.847 1.488
O 2.677 1.789 1.857
O 2.279 -0.407 1.869
N 0.240 -0.146 0.209
H 0.033 -2.750 -0.688
H -1.623 -3.409 -0.761
H -1.040 -2.535 0.681
H -0.971 3.139 -1.245
H 1.015 3.113 0.341
H 1.618 -0.968 1.429

18
CC(=O)c1nccc(C(=O)O)n1 conformer 3, 3.78 kcal/mol
C 2.282 1.725 0.347
C 1.767 0.746 1.363
O 2.275 0.588 2.446
C 0.546 -0.067 0.971
N 0.088 -0.947 1.865
C -0.978 -1.652 1.498
C -1.591 -1.490 0.261
C -1.029 -0.546 -0.582
C -1.648 -0.324 -1.930
O -2.616 -0.932 -2.307
O -1.020 0.607 -2.653
N 0.041 0.172 -0.239
H 2.536 1.209 -0.577
H 1.507 2.447 0.094
H 3.152 2.227 0.757
H -1.353 -2.368 2.217
H -2.455 -2.059 -0.044
H -1.501 0.665 -3.488

18
CC(=O)c1nccc(C(=O)O)n1 conformer 4, 4.12 kcal/mol
C -0.586 2.447 2.124
C -0.455 2.041 0.684
O -0.586 2.814 -0.234
C -0.140 0.581 0.409
N -0.000 -0.209 1.475
C 0.285 -1.490 1.232
C 0.430 -1.979 -0.056
C 0.257 -1.061 -1.085
C 0.400 -1.543 -2.500
O 0.659 -2.690 -2.767
O 0.214 -0.585 -3.406
N -0.027 0.219 -0.869
H 0.338 2.233 2.659
H -0.816 3.506 2.168
H -1.366 1.864 2.610
H 0.400 -2.133 2.094
H 0.663 -3.010 -0.269
H 0.328 -1.003 -4.269

### CC(=O)c1nccc(C(F)F)n1

conformer  shape                                relative energy (kcal/mol)
1          C1-C2-C4-N5 0°; C7-C8-C9-F10 59°     0.00
2          C1-C2-C4-N5 -10°; C7-C8-C9-F10 -61°  0.04
3          C1-C2-C4-N5 180°; C7-C8-C9-F10 59°   0.53

18
CC(=O)c1nccc(C(F)F)n1 conformer 1, 0.00 kcal/mol
C -2.782 -0.287 -1.691
C -1.328 -0.659 -1.644
O -0.788 -1.330 -2.489
C -0.527 -0.145 -0.461
N -1.183 0.593 0.433
C -0.471 1.043 1.472
C 0.875 0.764 1.618
C 1.451 -0.015 0.620
C 2.909 -0.383 0.666
F 3.172 -1.063 1.810
F 3.662 0.745 0.698
N 0.768 -0.475 -0.420
H -3.224 -0.725 -2.579
H -2.890 0.797 -1.703
H -3.290 -0.639 -0.795
H -1.005 1.641 2.198
H 1.451 1.126 2.455
H 3.200 -0.987 -0.189

18
CC(=O)c1nccc(C(F)F)n1 conformer 2, 0.04 kcal/mol
C 0.069 -1.136 -3.061
C -0.819 -0.680 -1.939
O -2.021 -0.613 -2.032
C -0.138 -0.292 -0.640
N 1.159 -0.572 -0.534
C 1.747 -0.241 0.620
C 1.057 0.374 1.648
C -0.290 0.627 1.416
C -1.146 1.301 2.454
F -1.188 0.538 3.576
F -0.589 2.487 2.807
N -0.901 0.298 0.286
H 0.641 -2.011 -2.758
H 0.793 -0.360 -3.302
H -0.548 -1.362 -3.924
H 2.799 -0.476 0.710
H 1.532 0.648 2.578
H -2.158 1.469 2.095

18
CC(=O)c1nccc(C(F)F)n1 conformer 3, 0.53 kcal/mol
C 0.741 2.824 -0.267
C -0.552 2.263 0.254
O -1.463 2.954 0.638
C -0.682 0.750 0.286
N -1.822 0.249 0.757
C -1.915 -1.080 0.782
C -0.890 -1.908 0.348
C 0.249 -1.273 -0.123
C 1.430 -2.060 -0.621
F 1.051 -2.850 -1.657
F 1.877 -2.884 0.359
N 0.367 0.051 -0.159
H 0.695 3.906 -0.219
H 0.906 2.495 -1.292
H 1.578 2.449 0.319
H -2.841 -1.489 1.166
H -0.969 -2.984 0.372
H 2.241 -1.413 -0.943

### CC(=O)c1nccc(C2CCC2)n1

conformer  shape                                relative energy (kcal/mol)
1          C1-C2-C4-N5 1°; C7-C8-C9-C10 -129°   0.00
2          C1-C2-C4-N5 2°; C7-C8-C9-C10 114°    1.02
3          C1-C2-C4-N5 -2°; C7-C8-C9-C10 -37°   1.27
4          C1-C2-C4-N5 1°; C7-C8-C9-C10 -52°    1.44
5          C1-C2-C4-N5 -178°; C7-C8-C9-C10 38°  1.52

### CC(=O)c1nccc([C@@H]2CO2)n1

conformer  shape                                relative energy (kcal/mol)
1          C1-C2-C4-N5 2°; C7-C8-C9-C10 53°     0.00
2          C1-C2-C4-N5 -174°; C7-C8-C9-C10 54°  0.47